## Tautomeric equilibria (calculated, gas phase, 298.15 K, ±0.015 eV)

tautomer A         tautomer B         ΔH (A to B) (eV)  ΔG (A to B) (eV)
C=COC=C(O)OC       C=COCC(=O)OC       -1.101            -1.080
C=COCC(=C)O        C=COCC(C)=O        -0.487            -0.501
C=COC=C(C)O        C=COCC(C)=O        -0.344            -0.346
C=COC=CO           C=COCC=O           -0.246            -0.245
C=COCN=C(C)O       C=COCNC(C)=O       -0.518            -0.550
C=COCNC(=C)O       C=COCNC(C)=O       -1.036            -1.052
C=COC=[N+]([O-])O  C=COC[N+](=O)[O-]  -0.689            -0.661
CC#CCOCC=N         CC#CCOC=CN         0.004             -0.006